## Computed enthalpies of isomers (gas phase, 298.15 K)

### C6H12N3P (±0.5 kcal/mol)

| isomer | enthalpy above the lowest of these (kcal/mol) |
| --- | --- |
| Cc1[nH]ncc1NP(C)C | 0.0 |
| CNC[P@@](C)c1cnc[nH]1 | 3.5 |
| CCC[P@@](C)c1nnc[nH]1 | 5.3 |
| CP(C)c1cc(CN)[nH]n1 | 6.6 |

### C7H13ClS (±0.19 kcal/mol)

| isomer | enthalpy above the lowest of these (kcal/mol) |
| --- | --- |
| C[C@@H]1CCCS[C@@H]1CCl | 0.0 |
| C[C@@H]1CCCS[C@H]1CCl | 0.1 |

### C12H11NO2S (±0.3 kcal/mol)

| isomer | enthalpy above the lowest of these (kcal/mol) |
| --- | --- |
| CSC(=O)/C=C\[C@@H](O)c1ccc(C#N)cc1 | 0.0 |
| CSC(=O)/C=C/[C@@H](O)c1ccc(C#N)cc1 | 0.3 |

### C4H4N2OS (±0.18 kcal/mol)

| isomer | enthalpy above the lowest of these (kcal/mol) |
| --- | --- |
| O/N=C\c1cnsc1 | 0.0 |
| O/N=C/c1cnsc1 | 0.0 |

### C7H12O2 (±0.19 kcal/mol)

| isomer | enthalpy above the lowest of these (kcal/mol) |
| --- | --- |
| CC(=O)[C@@H]1CCC[C@@H]1O | 0.0 |
| CC(=O)[C@@H]1CCC[C@H]1O | 0.8 |

### C9H7F3O2 (±0.2 kcal/mol)

| isomer | enthalpy above the lowest of these (kcal/mol) |
| --- | --- |
| O[C@@H]1O[C@@H]1c1ccc(C(F)(F)F)cc1 | 0.0 |
| O[C@@H]1O[C@H]1c1ccc(C(F)(F)F)cc1 | 0.3 |